## Calculated geometry and vibrations (gas phase, Å, at the energy minimum)

### O=C(N[C@H]1CCO[C@H]2CC[C@@H]2C1)c1ccccn1, C14H18N2O2

36
O=C(N[C@H]1CCO[C@H]2CC[C@@H]2C1)c1ccccn1 C14H18N2O2
C 1.0734 -1.8224 -5.4696
O 0.2621 1.9580 3.1365
H -0.9604 -1.1486 -5.2653
C -1.7423 0.7880 2.1890
H 1.4517 1.5880 0.0094
H -3.7067 0.5899 3.3054
H 1.8115 2.6495 2.0755
N 0.0421 -0.9704 -3.4807
H 3.1382 -2.4045 -5.3079
C -0.0107 -1.3041 -4.7708
H -2.6096 -0.8021 3.4142
H 0.9720 -2.0734 -6.5151
H 1.8508 0.9018 2.3482
C 1.2013 1.7490 2.0938
H -2.1092 0.3740 0.1093
C 1.2041 -1.1512 -2.8452
H -1.7201 -1.0522 1.0547
H -0.6682 -0.2473 -1.5236
N 0.1080 -0.3146 -0.8842
H -2.0221 1.8170 1.9550
H -0.1011 2.2938 0.4494
C -0.0063 0.1145 0.4971
C -1.4742 0.0030 0.9191
C -0.6318 0.8881 3.2469
C 1.2672 -0.7695 -1.3904
H 0.5923 -0.5882 1.0811
C 2.2743 -2.0049 -4.7961
H 3.2419 -1.7749 -2.8653
O 2.3026 -0.8773 -0.7469
H -1.9974 2.0258 4.4648
C 2.3442 -1.6624 -3.4536
H -0.0874 -0.0630 3.3323
C -1.7139 0.9842 4.3231
H -1.5254 0.5166 5.2856
C 0.6138 1.5074 0.7037
C -2.6646 0.2824 3.3206

Frequencies (harmonic, cm-1): 31, 33, 47, 76, 111, 137, 163, 186, 218, 257, 295, 303, 328, 348, 391, 410, 437, 460, 474, 495, 518, 575, 592, 628, 650, 707, 715, 762, 782, 823, 833, 838, 870, 882, 927, 931, 948, 953, 982, 988, 1015, 1022, 1030, 1050, 1062, 1074, 1102, 1111, 1121, 1145, 1155, 1159, 1164, 1186, 1196, 1214, 1226, 1245, 1254, 1264, 1267, 1282, 1296, 1310, 1318, 1323, 1341, 1360, 1384, 1392, 1405, 1416, 1430, 1469, 1472, 1489, 1498, 1502, 1504, 1513, 1563, 1618, 1642, 1731, 2974, 2990, 3020, 3036, 3049, 3053, 3064, 3076, 3077, 3093, 3108, 3128, 3143, 3179, 3195, 3213, 3225, 3598
Zero-point energy: 805.4 kJ/mol
Entropy at 298.15 K (vibrations below 60 cm^-1 counted as 60): 520.8 J/(mol K)
Rotational constants (GHz): 1.249, 0.174, 0.161

### O=C(N[C@H]1CCO[C@@H]2CC[C@@H]2C1)c1ccccn1, C14H18N2O2

36
O=C(N[C@H]1CCO[C@@H]2CC[C@@H]2C1)c1ccccn1 C14H18N2O2
H -1.8577 -2.2656 0.5695
C -0.8107 2.7615 2.5631
H -1.5763 -1.5512 2.8857
C -2.0451 -1.2200 0.8259
H 5.3579 -1.3641 -2.2904
C 4.2885 -1.4338 -2.1589
H -3.0722 1.1371 0.2751
C 3.5560 -2.4669 -2.7293
C 1.6067 -1.5024 -1.7541
N 2.2997 -0.5019 -1.2000
C -1.2577 -0.8912 2.0798
N -0.3373 -0.4879 -0.7996
C -1.1064 1.9250 0.5825
C -0.6032 1.3702 1.9474
C 0.1202 -1.5334 -1.5112
H 4.1571 0.3395 -0.9457
C -1.6357 3.1769 1.3238
H 0.1247 3.3100 2.6523
C -1.7290 -0.3655 -0.4047
H 4.0455 -3.2275 -3.3205
H -0.2430 2.1927 -0.0319
H -1.4119 4.1439 0.8799
H -0.1873 -1.0578 1.9143
H -2.3140 -0.7762 -1.2283
C 2.1846 -2.5055 -2.5226
C 3.6173 -0.4783 -1.4052
H 0.4209 0.9813 1.9519
C -2.1015 1.1060 -0.2219
H 0.3631 0.1605 -0.4756
O -1.4604 0.4327 2.5540
H -1.3218 2.7558 3.5223
H -3.1113 -1.1222 1.0411
H -2.2279 1.5708 -1.2020
H 1.5513 -3.2782 -2.9311
H -2.7071 3.1081 1.5045
O -0.5763 -2.4426 -1.9399

Frequencies (harmonic, cm-1): 25, 31, 45, 68, 76, 135, 155, 186, 233, 255, 279, 306, 314, 362, 410, 424, 433, 448, 485, 500, 596, 608, 628, 653, 686, 708, 715, 751, 763, 798, 834, 837, 862, 891, 909, 928, 949, 962, 966, 989, 1005, 1013, 1020, 1022, 1055, 1062, 1076, 1094, 1110, 1124, 1154, 1163, 1177, 1181, 1194, 1218, 1231, 1258, 1266, 1271, 1278, 1294, 1301, 1305, 1317, 1322, 1350, 1363, 1374, 1394, 1398, 1408, 1433, 1470, 1473, 1475, 1492, 1500, 1502, 1506, 1565, 1618, 1643, 1737, 2999, 3005, 3035, 3037, 3040, 3068, 3071, 3077, 3084, 3089, 3094, 3124, 3143, 3177, 3196, 3214, 3225, 3597
Zero-point energy: 805.6 kJ/mol
Entropy at 298.15 K (vibrations below 60 cm^-1 counted as 60): 523.0 J/(mol K)
Rotational constants (GHz): 0.800, 0.241, 0.212

### CN(C)C(=O)CC(=O)Oc1ccccc1, C11H13NO3

28
CN(C)C(=O)CC(=O)Oc1ccccc1 C11H13NO3
H 0.5166 2.0360 4.8860
H 1.2570 0.2578 3.3080
O -0.8324 -2.4283 -2.5385
H 1.4870 -0.9276 -4.9111
C 1.8850 -0.0742 -2.4368
H -2.4927 0.4817 1.2773
H 0.0251 -0.0123 -4.4964
O -0.1400 -0.7603 1.4093
H -3.2402 2.2529 2.8413
H 1.4496 0.9263 -2.4277
N 0.9307 -1.0543 -2.9113
O -0.4119 0.4673 -0.4721
H 2.7514 -0.0797 -3.0971
C -0.1037 -0.5571 0.0684
H -0.1184 -2.6618 -0.2059
H 2.2245 -0.3063 -1.4337
H -1.7358 3.0330 4.6439
C -1.8459 0.8281 2.0688
C 0.1081 -1.7785 -2.1089
C 0.5772 -0.9368 -4.3130
C -2.2554 1.8220 2.9493
C 0.3988 -1.8002 -0.6188
C 0.2800 0.7102 3.2206
H 1.4588 -1.9110 -0.3895
C -0.5774 0.2893 2.2187
H -0.0437 -1.7798 -4.5918
C -1.4089 2.2609 3.9626
C -0.1434 1.7025 4.0984

Frequencies (harmonic, cm-1): 16, 30, 52, 62, 88, 105, 116, 160, 181, 237, 248, 281, 336, 394, 416, 417, 449, 504, 543, 577, 607, 623, 658, 700, 743, 764, 815, 841, 850, 918, 960, 965, 982, 1003, 1010, 1021, 1045, 1086, 1096, 1130, 1156, 1172, 1172, 1180, 1188, 1229, 1250, 1306, 1323, 1349, 1361, 1439, 1443, 1467, 1484, 1491, 1498, 1505, 1515, 1530, 1552, 1644, 1649, 1728, 1812, 3028, 3037, 3078, 3099, 3101, 3144, 3166, 3178, 3188, 3197, 3207, 3214, 3221
Zero-point energy: 594.1 kJ/mol
Entropy at 298.15 K (vibrations below 60 cm^-1 counted as 60): 513.8 J/(mol K)
Rotational constants (GHz): 1.708, 0.259, 0.255

### CC(=O)N(C(N)=O)c1cccnc1C(N)=O, C9H10N4O3

26
CC(=O)N(C(N)=O)c1cccnc1C(N)=O C9H10N4O3
C 1.5353 0.0021 1.3375
H -0.4775 1.0012 -3.9028
N -2.6988 1.3079 1.5955
O -0.7620 2.2966 0.9443
C -0.2768 0.4233 -1.9727
H -3.2217 0.4452 1.5869
H 0.1574 -2.5060 0.9254
C -1.5465 -1.1840 0.8728
N 2.0528 0.4503 -1.3485
C -0.7727 -2.3740 0.3762
H -1.4032 -3.2480 0.4961
C 2.8396 0.1152 0.8844
N -0.8521 0.0208 0.9153
C 3.0469 0.3456 -0.4690
O -1.4206 0.0433 -1.7854
O -2.7046 -1.2871 1.2287
C 0.7950 0.3192 -0.9149
C -1.4358 1.3055 1.1388
H -3.1432 2.2056 1.6293
H 3.6767 0.0442 1.5625
H 4.0473 0.4561 -0.8651
H -0.5328 -2.2368 -0.6766
H 1.3098 -0.1459 2.3843
N 0.1586 0.9585 -3.1293
C 0.4908 0.0952 0.4294
H 1.1381 1.1460 -3.2431

Frequencies (harmonic, cm-1): 28, 52, 68, 89, 93, 106, 135, 163, 228, 251, 296, 328, 360, 363, 403, 426, 434, 445, 461, 532, 539, 574, 621, 624, 630, 653, 683, 704, 721, 778, 803, 822, 831, 956, 971, 1001, 1005, 1058, 1075, 1084, 1097, 1134, 1152, 1170, 1252, 1281, 1312, 1336, 1381, 1391, 1411, 1473, 1481, 1493, 1495, 1594, 1599, 1624, 1634, 1750, 1758, 1788, 3062, 3139, 3175, 3184, 3199, 3217, 3523, 3597, 3717, 3743
Zero-point energy: 517.7 kJ/mol
Entropy at 298.15 K (vibrations below 60 cm^-1 counted as 60): 510.8 J/(mol K)
Rotational constants (GHz): 0.762, 0.485, 0.437

### C/C(=N/O)c1nc(F)c(NC(=O)NC#N)nc1C(F)(F)F, C9H6F4N6O2

27
C/C(=N/O)c1nc(F)c(NC(=O)NC#N)nc1C(F)(F)F C9H6F4N6O2
C 3.8416 -0.4350 -0.6688
C 1.4458 -0.1610 0.1850
N -3.5135 0.8057 -0.3475
F 0.6164 3.0789 1.1601
N -0.9012 0.1528 -0.1060
N 1.5727 1.1130 0.6356
H 2.0708 -3.0633 2.1452
F -0.8787 -1.8358 -1.8725
H 3.5654 -0.4834 -1.7225
H 4.0614 0.6038 -0.4261
N -5.8536 0.2402 -1.0241
C -3.2075 2.0345 0.1978
C 0.5097 1.8296 0.7208
O 1.7838 -2.2837 1.6645
C -4.7774 0.5220 -0.7037
O -4.0044 2.9106 0.3972
N -1.8573 2.2127 0.5163
C -0.7818 1.3724 0.3673
F 1.0117 -2.5997 -1.1945
H -2.7717 0.1221 -0.4755
C -0.0909 -1.9727 -0.8018
F -0.7338 -2.7513 0.0646
N 2.9207 -1.9527 0.9194
C 0.2004 -0.6115 -0.2060
H 4.7240 -1.0451 -0.5003
C 2.7194 -0.9305 0.1801
H -1.6720 3.1275 0.8953

Frequencies (harmonic, cm-1): 22, 42, 52, 56, 69, 77, 105, 128, 134, 143, 182, 190, 208, 230, 252, 287, 308, 310, 335, 345, 396, 423, 435, 469, 490, 494, 508, 540, 575, 585, 586, 615, 640, 650, 671, 701, 741, 749, 752, 774, 811, 904, 958, 994, 1036, 1045, 1064, 1134, 1183, 1194, 1203, 1220, 1260, 1274, 1310, 1386, 1415, 1426, 1454, 1468, 1486, 1490, 1550, 1555, 1621, 1656, 1707, 1822, 2320, 3046, 3116, 3159, 3427, 3621, 3841
Zero-point energy: 445.2 kJ/mol
Entropy at 298.15 K (vibrations below 60 cm^-1 counted as 60): 600.7 J/(mol K)
Rotational constants (GHz): 0.482, 0.214, 0.162

### C/C(=N\O)c1nc(F)c(NC(=O)NC#N)nc1C(F)(F)F, C9H6F4N6O2

27
C/C(=N\O)c1nc(F)c(NC(=O)NC#N)nc1C(F)(F)F C9H6F4N6O2
F -2.0072 2.0645 0.3571
C -1.4455 -3.6517 0.3559
C -1.0616 1.4690 1.0778
N -4.2256 -3.6844 2.3517
F 1.8823 -2.3012 -1.5885
F -1.6730 0.8093 2.0639
C 2.8320 2.5351 -0.6669
H 3.1414 3.0702 -1.5618
C 0.8825 0.8536 -0.4997
N -0.6661 -0.7666 0.3144
F -0.3055 2.4071 1.6428
O -1.6068 -4.8379 0.2591
C 1.1813 -1.3332 -1.0074
N -0.3808 -3.0218 -0.2963
C 0.0070 -1.7044 -0.3139
N -2.2533 -2.8079 1.0890
C 1.3719 2.2269 -0.7336
H -2.0354 -1.8148 1.1191
H 3.0263 3.1865 0.1851
C -0.2344 0.5030 0.2444
N 0.4552 3.0734 -1.0194
O 0.9931 4.3382 -1.2241
C -3.3076 -3.3000 1.7607
H 0.2169 4.8620 -1.4374
H 0.1956 -3.6742 -0.8034
H 3.4119 1.6233 -0.5689
N 1.6052 -0.1239 -1.0996

Frequencies (harmonic, cm-1): 22, 41, 53, 60, 64, 76, 77, 108, 114, 131, 145, 200, 218, 230, 271, 289, 309, 333, 341, 353, 386, 430, 437, 472, 489, 490, 506, 536, 558, 586, 604, 616, 649, 653, 678, 739, 744, 748, 752, 773, 810, 896, 951, 1005, 1040, 1047, 1054, 1135, 1176, 1192, 1211, 1221, 1249, 1271, 1314, 1384, 1410, 1433, 1452, 1471, 1485, 1500, 1550, 1554, 1617, 1652, 1694, 1820, 2320, 3056, 3127, 3168, 3419, 3621, 3832
Zero-point energy: 445.1 kJ/mol
Entropy at 298.15 K (vibrations below 60 cm^-1 counted as 60): 607.4 J/(mol K)
Rotational constants (GHz): 0.505, 0.199, 0.150